## Vibrations (computed, gas phase, harmonic)

### CN(C)/N=C\C=C\c1ccc(N)cc1, C11H15N3

Frequencies (harmonic, cm-1): 24, 53, 57, 72, 146, 177, 206, 238, 251, 274, 299, 316, 344, 388, 399, 415, 419, 461, 505, 559, 578, 596, 651, 702, 733, 811, 825, 829, 835, 870, 878, 942, 955, 972, 999, 1012, 1031, 1049, 1087, 1118, 1146, 1157, 1187, 1198, 1233, 1249, 1267, 1281, 1314, 1326, 1341, 1360, 1380, 1435, 1463, 1472, 1486, 1499, 1503, 1520, 1557, 1622, 1639, 1655, 1668, 1678, 2982, 2991, 3091, 3098, 3131, 3135, 3139, 3145, 3169, 3172, 3186, 3194, 3204, 3574, 3679
Zero-point energy: 6.671 eV
Entropy at 298.15 K (vibrations below 60 cm^-1 counted as 60): 492.5 J/(mol K)
Rotational constants (GHz): 2.088, 0.236, 0.219

### C/N=C\C=C/C#N, C5H6N2

Frequencies (harmonic, cm-1): 22, 57, 121, 237, 248, 359, 393, 574, 581, 707, 771, 916, 936, 980, 994, 1111, 1117, 1164, 1234, 1384, 1430, 1439, 1497, 1523, 1630, 1676, 2273, 3022, 3091, 3127, 3144, 3200, 3216
Zero-point energy: 2.738 eV
Entropy at 298.15 K (vibrations below 60 cm^-1 counted as 60): 364.5 J/(mol K)
Rotational constants (GHz): 8.894, 1.279, 1.126

### C/N=C/C=C/C(=O)O, C5H7NO2

Frequencies (harmonic, cm-1): 67, 105, 106, 166, 239, 256, 336, 357, 470, 582, 604, 663, 737, 877, 942, 971, 1018, 1039, 1126, 1137, 1154, 1207, 1257, 1304, 1370, 1405, 1442, 1487, 1506, 1675, 1704, 1803, 3000, 3016, 3097, 3118, 3196, 3199, 3776
Zero-point energy: 3.193 eV
Entropy at 298.15 K (vibrations below 60 cm^-1 counted as 60): 381.8 J/(mol K)
Rotational constants (GHz): 9.079, 0.716, 0.667

### C/N=C/C=C\C(=O)O, C5H7NO2

Frequencies (harmonic, cm-1): 51, 110, 179, 201, 202, 294, 377, 412, 538, 606, 664, 791, 841, 897, 952, 990, 993, 1024, 1085, 1145, 1180, 1242, 1342, 1404, 1445, 1449, 1488, 1503, 1512, 1656, 1712, 1787, 3019, 3051, 3110, 3121, 3127, 3169, 3198
Zero-point energy: 3.216 eV
Entropy at 298.15 K (vibrations below 60 cm^-1 counted as 60): 372.1 J/(mol K)
Rotational constants (GHz): 4.259, 1.265, 0.981